Bond lengths and angles of c1ccc(-c2ccncc2C2CC2)cc1, calculated (gas phase, atoms numbered as in the SMILES, hydrogens last):

bond     length (Å)
C1:C2    1.391
C2:C3    1.389
C3:C4    1.396
C4-C5    1.480
C5:C6    1.396
C6:C7    1.386
C7:N8    1.336
N8:C9    1.333
C9:C10   1.397
C10-C11  1.491
C11-C12  1.501
C12-C13  1.503
C4:C14   1.396
C14:C15  1.390
C15:C1   1.390
C10:C5   1.402
C13-C11  1.505
C1-H16   1.081
C2-H17   1.081
C3-H18   1.081
C6-H19   1.081
C7-H20   1.082
C9-H21   1.084
C11-H22  1.082
C12-H23  1.080
C12-H24  1.079
C13-H25  1.080
C13-H26  1.079
C14-H27  1.082
C15-H28  1.081

angle       value (degrees)
C2-C1-C15   119.7
C1-C2-C3    120.2
C2-C3-C4    120.6
C3-C4-C5    121.3
C3-C4-C14   118.8
C5-C4-C14   119.9
C4-C5-C6    119.6
C4-C5-C10   122.9
C6-C5-C10   117.6
C5-C6-C7    119.8
C6-C7-N8    123.4
C7-N8-C9    116.4
N8-C9-C10   125.3
C9-C10-C11  119.1